**Calculated isomers (isolated molecules, 298.15 K)**

C9H10N2 (±0.02 eV)

isomer: enthalpy above the lowest of these (eV)
- C#CNCc1ccccc1N: 0.000
- C#CCc1ccccc1NN: 0.733
- C#C[C@H]1CC[C@H]2N[C@@]12CC#N: 0.866

C9H13F3 (±0.01 eV)

- CC(C)/C=C/[C@H]1C[C@@H]1C(F)(F)F: 0.000
- CC(C)/C=C\[C@H]1C[C@@H]1C(F)(F)F: 0.088
- CC(C)/C=C/[C@H]1C[C@H]1C(F)(F)F: 0.093
- CC(C)/C=C\[C@H]1C[C@H]1C(F)(F)F: 0.139

C4H4ClFO (±0.014 eV)

- O=C=C(CF)CCl: 0.000
- O=C[C@H](F)/C=C/Cl: 0.123
- O=C=C(Cl)CCF: 0.290
- O=C=C(F)CCCl: 0.547

C12H15FO2 (±0.03 eV)

- O[C@H](Cc1ccc(F)cc1)[C@H](O)C1CC1: 0.000
- C=C(C)COCOCc1ccc(F)cc1: 0.436